Computed deprotonation enthalpies (isolated molecules, 298.15 K, from a machine-learned potential, ±1.9 kJ/mol)

NC(=O)CN=CCc1ccccc1

ion formed,atom,deprotonation enthalpy (kJ/mol)
[NH-]C(=O)CN=CCc1ccccc1,N,1487
NC(=O)[CH-]N=CCc1ccccc1,C,1493

NC=NCN

ion formed,atom,deprotonation enthalpy (kJ/mol)
[NH-]C=NCN,N,1517

NCC=NCC(=O)O

ion formed,atom,deprotonation enthalpy (kJ/mol)
NCC=NCC(=O)[O-],O,1417
NCC=N[CH-]C(=O)O,C,1459
[NH-]CC=NCC(=O)O,N,1563

NCC=NCO

ion formed,atom,deprotonation enthalpy (kJ/mol)
NCC=NC[O-],O,1520

NCC=NCc1ccccc1

ion formed,atom,deprotonation enthalpy (kJ/mol)
[NH-]CC=NCc1ccccc1,N,1618

NCCN=CCC(=O)O

ion formed,atom,deprotonation enthalpy (kJ/mol)
NCCN=C[CH-]C(=O)O,C,1422
NCCN=CCC(=O)[O-],O,1423

NCCN=CCF

ion formed,atom,deprotonation enthalpy (kJ/mol)
[NH-]CCN=CCF,N,1633